# Calculated bond strengths of CC(=O)OC1CCCO1 (isolated molecules, 298.15 K, ±0.5 kcal/mol)

bond	radicals formed	bond dissociation enthalpy (kcal/mol)
C-O	CC([O])=O + [CH]1CCCO1	90.2
C-C	[CH3] + O=[C]OC1CCCO1	92.5
C-H	CC(=O)OC1CC[CH]O1 + [H]	95.4
C-O	C[C]=O + [O]C1CCCO1	97.5
C-H	CC(=O)OC1C[CH]CO1 + [H]	98.5
C-H	[CH2]C(=O)OC1CCCO1 + [H]	98.5
C-H	CC(=O)O[C]1CCCO1 + [H]	98.6
C-H	CC(=O)OC1[CH]CCO1 + [H]	99.1